## Geometry (calculated, isolated molecules, Å, at the energy minimum)

### CSCC(=O)COc1ccccc1, C10H12O2S

25
CSCC(=O)COc1ccccc1
C 3.654 0.212 -0.194
H -0.923 0.901 -1.996
H 4.586 0.510 0.264
H -1.504 -1.397 1.462
H 2.316 -2.234 -2.109
H -1.636 1.947 -0.756
O -2.420 -0.783 -0.840
H 2.563 1.919 0.547
C -1.600 -0.117 -0.245
C 1.243 -0.539 -1.370
C -1.261 -0.371 1.198
O 0.273 1.473 -0.389
H 4.465 -1.578 -1.071
S -2.235 0.784 2.199
H -4.569 0.697 2.497
C 3.588 -0.961 -0.945
C 2.531 1.006 -0.030
H 0.320 -0.852 -1.834
C -3.868 0.058 1.965
C 2.384 -1.327 -1.526
H -0.218 -0.156 1.417
H -4.136 0.023 0.912
C 1.324 0.630 -0.619
C -0.976 1.097 -0.925
H -3.902 -0.943 2.387

Rotational constants (GHz): 1.543, 0.367, 0.341

### CC(C)(C)C(=O)CC(=O)c1ccccc1, C13H16O2

31
CC(C)(C)C(=O)CC(=O)c1ccccc1
H -1.545 -0.324 -1.931
C 1.936 -0.095 0.451
H -1.605 1.524 -0.722
H 1.864 -2.283 -2.238
H -3.297 2.844 2.975
C -2.700 0.781 2.913
H -2.595 3.306 0.651
C 2.966 0.232 -1.798
O -1.002 -2.192 0.534
H -3.006 0.578 3.929
H 1.181 -0.602 1.051
H -0.563 -1.804 -1.850
H 1.829 0.981 0.587
C 1.973 -1.985 -1.194
H 2.914 -0.394 0.829
C -2.864 2.056 2.375
C -1.916 1.305 0.290
H 3.929 -0.100 -1.409
C -1.155 -1.092 0.042
H -2.004 -1.225 2.539
C -2.143 -0.229 2.143
C 0.501 0.045 -1.549
H 2.896 1.312 -1.691
C -1.750 0.027 0.826
H 1.236 -2.522 -0.599
H 2.965 -2.294 -0.864
C -0.743 -0.831 -1.399
C -2.470 2.317 1.068
O 0.399 1.139 -2.060
C 1.846 -0.470 -1.037
H 2.924 -0.004 -2.861

Rotational constants (GHz): 1.125, 0.387, 0.347

### O=C(O)[C@@H](N[C@@H]1CO1)[C@@H]1CO1, C6H9NO4

20
O=C(O)[C@@H](N[C@@H]1CO1)[C@@H]1CO1
H 1.375 -2.056 -0.290
O -2.203 -0.851 1.993
H -0.834 -0.948 -0.342
H 1.560 1.908 -3.052
H 2.427 -1.881 1.211
C 0.792 0.842 -1.281
H -0.093 2.451 -2.472
C -1.831 0.129 1.161
N -0.048 1.027 -0.166
H 0.785 -0.229 2.165
H -0.822 1.648 -0.364
O 0.357 -2.218 1.566
C 0.490 -0.828 1.310
H 1.744 0.382 -1.051
C 0.686 1.698 -2.450
C -0.553 -0.204 0.417
O -2.461 1.143 1.004
H -3.038 -0.572 2.391
O 0.215 0.343 -2.506
C 1.450 -1.782 0.756

Rotational constants (GHz): 1.467, 0.865, 0.592

### O=C(O)[C@@H](N[C@H]1CO1)[C@H]1CO1, C6H9NO4

20
O=C(O)[C@@H](N[C@H]1CO1)[C@H]1CO1
O -1.067 -2.190 1.105
H 0.191 2.702 0.468
H -2.303 2.266 -1.837
H 2.322 2.248 1.703
C -1.086 0.995 -1.204
C -0.333 0.603 0.062
H -1.266 -1.774 -0.946
C -0.119 -3.040 0.446
H 2.093 0.436 1.424
H -1.063 0.531 0.871
H 0.850 -3.084 0.923
O -1.882 2.061 -0.992
H -0.525 -3.968 0.068
C 1.873 1.451 1.127
C 0.636 1.716 0.405
N 0.354 -0.660 -0.058
O -0.990 0.445 -2.268
H 0.972 -0.636 -0.859
O 1.877 1.671 -0.294
C -0.534 -1.773 -0.143

Rotational constants (GHz): 1.391, 0.887, 0.638

### OCC[C@@H]1CC[C@H]1C[C@@H]1CCCNC1, C12H23NO

37
OCC[C@@H]1CC[C@H]1C[C@@H]1CCCNC1
H 1.191 -3.529 -0.576
C 0.523 -1.897 -2.747
H -1.644 0.090 -0.633
C 1.051 1.464 1.076
H -2.309 -3.489 1.445
C -1.283 2.300 0.809
O -1.918 -3.448 0.572
H -1.614 1.821 1.737
C 0.312 3.686 1.972
H 2.323 2.903 2.078
C 0.555 -0.406 -2.348
H 0.809 0.948 2.013
C -0.241 -2.192 -1.438
H -0.292 0.138 -2.770
C -0.185 1.442 0.179
H 1.873 0.915 0.615
C 1.478 2.895 1.387
H 1.196 -0.984 -0.350
H -2.151 2.342 0.148
C 0.104 -3.455 -0.678
H -1.318 -2.138 -1.606
H 0.083 1.899 -0.783
H -0.200 -4.420 1.218
H 1.812 3.382 0.465
H -0.144 -2.652 1.298
C -0.697 0.029 -0.086
H 0.594 4.724 2.144
H 1.467 0.154 -2.543
H -0.927 -0.454 0.870
H -0.696 4.167 0.279
C 0.257 -0.830 -0.890
H 1.522 -2.336 -2.721
H -0.229 -4.331 -1.240
H 0.045 -2.164 -3.687
H 0.040 3.261 2.943
C -0.503 -3.501 0.708
N -0.885 3.664 1.138

Rotational constants (GHz): 1.153, 0.316, 0.285

### OCC[C@@H]1CC[C@H]1C[C@H]1CCCNC1, C12H23NO

37
OCC[C@@H]1CC[C@H]1C[C@H]1CCCNC1
H -2.179 -2.626 2.086
H 0.322 3.312 1.376
H -0.774 -4.579 0.450
C 2.398 2.235 -0.071
H 2.924 1.386 -0.522
H -3.278 -3.007 -0.290
H -0.301 -1.258 1.943
C -1.062 1.889 0.452
H 0.734 2.193 -1.437
C -1.690 -4.044 0.717
C -0.063 3.065 0.386
H 0.874 -0.770 -0.875
H 2.488 4.382 -0.147
C 2.988 3.528 -0.603
C -0.087 -0.285 -0.671
H -2.503 -4.241 -1.275
H -1.855 -1.919 -2.006
H 0.478 -2.443 0.905
H -2.360 -4.767 1.181
N -1.332 -3.043 1.716
C -2.312 -3.453 -0.544
O 4.364 3.681 -0.291
H -0.473 0.056 -1.638
H -0.467 -2.853 -1.471
C -1.051 -1.317 -0.095
H -1.648 1.766 1.360
H 0.568 0.646 1.168
H -1.980 -0.804 0.189
C -0.488 -1.992 1.158
C 0.917 2.129 -0.359
H 4.837 2.939 -0.672
H 2.569 2.185 1.007
C -1.397 -2.384 -1.130
H 2.827 3.593 -1.685
H -0.381 3.979 -0.111
C 0.125 0.928 0.209
H -1.733 1.892 -0.408

Rotational constants (GHz): 1.568, 0.237, 0.229